**Conformers, calculated (isolated molecules, atoms numbered as in the SMILES, hydrogens last, machine-learned potential, ±0.004 eV)**

CCCC(=O)[C@@H]1C[C@@H]2CCCC[C@@H]2[C@@H]1CCCCO

conformer  shape                                                                                                                                     ΔE (eV)
1          C1-C2-C3-C4 72°; C2-C3-C4-O5 14°; C3-C4-C6-C7 -141°; C13-C14-C15-C16 62°; C14-C15-C16-C17 179°; C7 on C8 axial; C14 on C13 equatorial     0.000
2          C1-C2-C3-C4 -74°; C2-C3-C4-O5 -1°; C3-C4-C6-C7 -139°; C13-C14-C15-C16 62°; C14-C15-C16-C17 178°; C7 on C8 axial; C14 on C13 equatorial    0.006
3          C1-C2-C3-C4 -179°; C2-C3-C4-O5 -89°; C3-C4-C6-C7 -146°; C13-C14-C15-C16 62°; C14-C15-C16-C17 174°; C7 on C8 axial; C14 on C13 equatorial  0.066
4          C1-C2-C3-C4 -72°; C2-C3-C4-O5 -6°; C3-C4-C6-C7 -105°; C13-C14-C15-C16 176°; C14-C15-C16-C17 -55°; C7 on C8 axial; C14 on C13 equatorial   0.078
5          C1-C2-C3-C4 -68°; C2-C3-C4-O5 -32°; C3-C4-C6-C7 -148°; C13-C14-C15-C16 157°; C14-C15-C16-C17 173°; C7 on C8 axial; C14 on C13 equatorial  0.092

CCCC(=O)[C@@H]1C[C@@H]2CCCC[C@@H]2[C@H]1CCCCO

conformer  shape                                                                                                                                                                     ΔE (eV)
1          C1-C2-C3-C4 -59°; C2-C3-C4-O5 115°; C3-C4-C6-C7 -44°; C13-C14-C15-C16 -64°; C14-C15-C16-C17 -59°; C7 on C8 axial; C14 on C13 equatorial; hydrogen bond O19-H···O5 1.96 Å  0.000
2          C1-C2-C3-C4 71°; C2-C3-C4-O5 11°; C3-C4-C6-C7 -69°; C13-C14-C15-C16 -72°; C14-C15-C16-C17 180°; C7 on C8 axial; C14 on C13 equatorial                                     0.024
3          C1-C2-C3-C4 -178°; C2-C3-C4-O5 69°; C3-C4-C6-C7 55°; C13-C14-C15-C16 177°; C14-C15-C16-C17 62°; C7 on C8 axial; C14 on C13 equatorial                                     0.042
4          C1-C2-C3-C4 70°; C2-C3-C4-O5 18°; C3-C4-C6-C7 -52°; C13-C14-C15-C16 56°; C14-C15-C16-C17 -180°; C7 on C8 axial; C14 on C13 equatorial                                     0.060
5          C1-C2-C3-C4 -60°; C2-C3-C4-O5 124°; C3-C4-C6-C7 -54°; C13-C14-C15-C16 -71°; C14-C15-C16-C17 -177°; C7 on C8 axial; C14 on C13 equatorial                                  0.064

CCCC(=O)[C@@H]1C[C@@H]2CCCC[C@H]2[C@@H]1CCCCO

conformer  shape                                                                                                                                                                        ΔE (eV)
1          C1-C2-C3-C4 -67°; C2-C3-C4-O5 78°; C3-C4-C6-C7 41°; C13-C14-C15-C16 162°; C14-C15-C16-C17 172°; C7 on C8 equatorial; C14 on C13 equatorial; hydrogen bond O19-H···O5 1.95 Å  0.000
2          C1-C2-C3-C4 -179°; C2-C3-C4-O5 0°; C3-C4-C6-C7 -103°; C13-C14-C15-C16 180°; C14-C15-C16-C17 180°; C7 on C8 equatorial; C14 on C13 equatorial                                 0.021
3          C1-C2-C3-C4 -179°; C2-C3-C4-O5 1°; C3-C4-C6-C7 -102°; C13-C14-C15-C16 -177°; C14-C15-C16-C17 -56°; C7 on C8 equatorial; C14 on C13 equatorial                                0.030
4          C1-C2-C3-C4 -178°; C2-C3-C4-O5 15°; C3-C4-C6-C7 -153°; C13-C14-C15-C16 60°; C14-C15-C16-C17 174°; C7 on C8 equatorial; C14 on C13 equatorial                                 0.058
5          C1-C2-C3-C4 -72°; C2-C3-C4-O5 -5°; C3-C4-C6-C7 -131°; C13-C14-C15-C16 73°; C14-C15-C16-C17 54°; C7 on C8 equatorial; C14 on C13 equatorial                                   0.096

C=C[C@@H](Cc1ccccc1)N/C=C/C(=O)O

conformer  shape                                                                                          ΔE (eV)
1          C1-C2-C3-C4 107°; C2-C3-C4-C5 177°; C3-C4-C5-C6 70°; C2-C3-N11-C12 76°; C3-N11-C12-C13 -11°    0.000
2          C1-C2-C3-C4 107°; C2-C3-C4-C5 178°; C3-C4-C5-C6 71°; C2-C3-N11-C12 76°; C3-N11-C12-C13 -11°    0.026
3          C1-C2-C3-C4 -137°; C2-C3-C4-C5 -67°; C3-C4-C5-C6 102°; C2-C3-N11-C12 161°; C3-N11-C12-C13 -9°  0.040
4          C1-C2-C3-C4 2°; C2-C3-C4-C5 -179°; C3-C4-C5-C6 84°; C2-C3-N11-C12 -57°; C3-N11-C12-C13 -157°   0.043

C=C[C@@H](Cc1ccccc1)N/C=C\C(=O)O

conformer  shape                                                                                                                            ΔE (eV)
1          C1-C2-C3-C4 -1°; C2-C3-C4-C5 -177°; C3-C4-C5-C6 84°; C2-C3-N11-C12 140°; C3-N11-C12-C13 170°; hydrogen bond N11-H···O15 1.95 Å   0.000
2          C1-C2-C3-C4 115°; C2-C3-C4-C5 61°; C3-C4-C5-C6 89°; C2-C3-N11-C12 77°; C3-N11-C12-C13 -173°; hydrogen bond N11-H···O15 1.97 Å    0.020
3          C1-C2-C3-C4 115°; C2-C3-C4-C5 -173°; C3-C4-C5-C6 87°; C2-C3-N11-C12 97°; C3-N11-C12-C13 178°; hydrogen bond N11-H···O15 1.93 Å   0.027
4          C1-C2-C3-C4 110°; C2-C3-C4-C5 59°; C3-C4-C5-C6 82°; C2-C3-N11-C12 153°; C3-N11-C12-C13 165°; hydrogen bond N11-H···O15 1.97 Å    0.041
5          C1-C2-C3-C4 107°; C2-C3-C4-C5 -66°; C3-C4-C5-C6 101°; C2-C3-N11-C12 154°; C3-N11-C12-C13 170°; hydrogen bond N11-H···O15 1.96 Å  0.070

C[S@@](=O)C1=CCC[C@H]1S

conformer  shape                                 ΔE (eV)
1          C1-S2-C4-C5 113°; C7-C8-S9-H19 164°   0.000
2          C1-S2-C4-C5 -111°; C7-C8-S9-H19 65°   0.033
3          C1-S2-C4-C5 -115°; C7-C8-S9-H19 -72°  0.043
4          C1-S2-C4-C5 -107°; C7-C8-S9-H19 -76°  0.086
5          C1-S2-C4-C5 23°; C7-C8-S9-H19 -81°    0.112